**Proton affinities of CC(=O)OCNC(=O)C(N)C(C)(C)C, calculated (isolated molecules, 298.15 K, ±2 kJ/mol)**

| ion formed | atom | proton affinity (kJ/mol) |
| --- | --- | --- |
| CC(=O)OCNC(=O)C([NH3+])C(C)(C)C | N | 944 |
| CC(=O)OCNC(=[OH+])C(N)C(C)(C)C | O | 936 |